**Calculated reaction thermochemistry (gas phase, 298.15 K, from a machine-learned potential, ±0.8 kcal/mol)**

| reaction | heat of reaction (kcal/mol) | Gibbs energy of reaction (kcal/mol) | log10 K |
| --- | --- | --- | --- |
| CS(=O)(=O)c1cnc(Cl)cn1 + chlorine (ClCl) → CS(=O)(=O)c1cnc(Cl)c(Cl)n1 + hydrogen chloride (Cl) | -27.4 | -26.7 | 19.5 |
| CS(=O)(=O)c1cnc(Cl)cn1 + chlorine (ClCl) → O=S(=O)(CCl)c1cnc(Cl)cn1 + hydrogen chloride (Cl) | -22.9 | -22.1 | 16.2 |
| CS(=O)(=O)c1cnc(Cl)cn1 + nitric acid (O[N+](=O)[O-]) → CS(=O)(=O)c1cnc(Cl)c([N+](=O)[O-])n1 + water (O) | -19.6 | -18.3 | 13.4 |
| CS(=O)(=O)c1cnc(Cl)cn1 + nitric acid (O[N+](=O)[O-]) → CS(=O)(=O)c1ncc(Cl)nc1[N+](=O)[O-] + water (O) | -18.0 | -16.4 | 12.0 |
| CS(=O)(=O)c1cnc(N)cn1 + chlorine (ClCl) → Nc1cnc(S(=O)(=O)CCl)cn1 + hydrogen chloride (Cl) | -23.5 | -22.8 | 16.7 |
| CS(=O)(=O)c1cnc(N)cn1 + chlorine (ClCl) → CS(=O)(=O)c1cnc(N)c(Cl)n1 + hydrogen chloride (Cl) | -31.2 | -30.8 | 22.6 |
| CS(=O)(=O)c1cnc(N)cn1 + nitric acid (O[N+](=O)[O-]) → CS(=O)(=O)c1cnc(N)c([N+](=O)[O-])n1 + water (O) | -28.1 | -26.4 | 19.4 |
| CS(=O)(=O)c1cnc(N)cn1 + nitric acid (O[N+](=O)[O-]) → CS(=O)(=O)c1ncc(N)nc1[N+](=O)[O-] + water (O) | -20.4 | -18.9 | 13.8 |
| CS(=O)(=O)c1cnc(S(C)(=O)=O)cn1 + nitric acid (O[N+](=O)[O-]) → CS(=O)(=O)c1cnc(S(C)(=O)=O)c([N+](=O)[O-])n1 + water (O) | -17.6 | -15.9 | 11.7 |
| CS(=O)(=O)c1cnc(S(C)(=O)=O)cn1 + chlorine (ClCl) → CS(=O)(=O)c1cnc(S(C)(=O)=O)c(Cl)n1 + hydrogen chloride (Cl) | -25.6 | -24.7 | 18.1 |
| CS(=O)(=O)c1cnc(S(C)(=O)=O)cn1 + chlorine (ClCl) → CS(=O)(=O)c1cnc(S(=O)(=O)CCl)cn1 + hydrogen chloride (Cl) | -22.6 | -21.7 | 15.9 |
| CS(=O)(=O)c1cnc(S)cn1 + nitric acid (O[N+](=O)[O-]) → CS(=O)(=O)c1cnc(S)c([N+](=O)[O-])n1 + water (O) | -23.5 | -21.6 | 15.8 |
| CS(=O)(=O)c1cnc(S)cn1 + chlorine (ClCl) → CS(=O)(=O)c1ncc(S)nc1Cl + hydrogen chloride (Cl) | -25.7 | -24.9 | 18.3 |
| CS(=O)(=O)c1cnc(S)cn1 + nitric acid (O[N+](=O)[O-]) → CS(=O)(=O)c1ncc(S)nc1[N+](=O)[O-] + water (O) | -19.0 | -17.4 | 12.7 |
| CS(=O)(=O)c1cnc(S)cn1 + chlorine (ClCl) → CS(=O)(=O)c1cnc(S)c(Cl)n1 + hydrogen chloride (Cl) | -28.3 | -27.5 | 20.2 |
| CS(=O)(=O)c1cnc([N+](=O)[O-])cn1 + 3 hydrogen ([H][H]) → CS(=O)(=O)c1cnc(N)cn1 + 2 water (O) | -123.8 | -120.4 | 88.3 |
| CS(=O)(=O)c1cnc([N+](=O)[O-])cn1 + nitric acid (O[N+](=O)[O-]) → CS(=O)(=O)c1ncc([N+](=O)[O-])nc1[N+](=O)[O-] + water (O) | -16.5 | -14.8 | 10.9 |
| CS(=O)(=O)c1cnc([N+](=O)[O-])cn1 + chlorine (ClCl) → CS(=O)(=O)c1cnc([N+](=O)[O-])c(Cl)n1 + hydrogen chloride (Cl) | -24.6 | -24.1 | 17.7 |
| CS(=O)(=O)c1cnc([N+](=O)[O-])cn1 + chlorine (ClCl) → CS(=O)(=O)c1ncc([N+](=O)[O-])nc1Cl + hydrogen chloride (Cl) | -25.2 | -24.4 | 17.9 |
| CSc1cnc(Br)cn1 + chlorine (ClCl) → CSc1ncc(Br)nc1Cl + hydrogen chloride (Cl) | -29.8 | -29.0 | 21.3 |
| CSc1cnc(Br)cn1 + chlorine (ClCl) → ClCSc1cnc(Br)cn1 + hydrogen chloride (Cl) | -25.3 | -24.5 | 17.9 |
| CSc1cnc(Br)cn1 + nitric acid (O[N+](=O)[O-]) → CSc1cnc(Br)c([N+](=O)[O-])n1 + water (O) | -22.0 | -20.7 | 15.2 |
| CSc1cnc(Br)cn1 + hydrogen peroxide (OO) → CS(=O)c1cnc(Br)cn1 + water (O) | -47.1 | -45.6 | 33.4 |